## Conformers (calculated, gas phase, atoms numbered as in the SMILES, hydrogens last, ±0.004 eV)

### O=C(Oc1ccccc1)c1cc(Cl)cc2ccc(/C=N\O)cc12

conformer: shape, relative energy (eV)
- 1: O1-C2-O3-C4 -2°; C2-O3-C4-C5 122°; O1-C2-C10-C11 165°; C17-C18-C19-N20 -5°; C19-N20-O21-H34 -179°, 0.000
- 2: O1-C2-O3-C4 0°; C2-O3-C4-C5 69°; O1-C2-C10-C11 165°; C17-C18-C19-N20 7°; C19-N20-O21-H34 180°, 0.004
- 3: O1-C2-O3-C4 -2°; C2-O3-C4-C5 -121°; O1-C2-C10-C11 157°; C17-C18-C19-N20 1°; C19-N20-O21-H34 -180°, 0.007
- 4: O1-C2-O3-C4 5°; C2-O3-C4-C5 76°; O1-C2-C10-C11 34°; C17-C18-C19-N20 180°; C19-N20-O21-H34 -178°, 0.052

### F[C@@]12CCCC[C@@H](Nc3ccn[nH]3)[C@H]1SCCC2

- 1: C6-C7-N8-C9 -79°; C7-N8-C9-C10 6°; F1 on C2 axial; C3 on C2 equatorial; C7 on C14 equatorial, 0.000
- 2: C6-C7-N8-C9 -161°; C7-N8-C9-C10 90°; F1 on C2 axial; C3 on C2 equatorial; C7 on C14 equatorial, 0.066
- 3: C6-C7-N8-C9 -83°; C7-N8-C9-C10 -169°; F1 on C2 axial; C3 on C2 equatorial; C7 on C14 equatorial, 0.071
- 4: C6-C7-N8-C9 -169°; C7-N8-C9-C10 39°; F1 on C2 axial; C3 on C2 equatorial; C7 on C14 equatorial, 0.086

### F[C@@]12CCCC[C@H](Nc3ccn[nH]3)[C@@H]1SCCC2

- 1: C6-C7-N8-C9 172°; C7-N8-C9-C10 157°; F1 on C2 equatorial; C3 on C2 axial; C7 on C14 equatorial, 0.000
- 2: C6-C7-N8-C9 66°; C7-N8-C9-C10 17°; F1 on C2 equatorial; C3 on C2 axial; C7 on C14 equatorial, 0.108
- 3: C6-C7-N8-C9 -32°; C7-N8-C9-C10 121°; F1 on C2 equatorial; C3 on C2 axial; C7 on C14 equatorial, 0.118
- 4: C6-C7-N8-C9 57°; C7-N8-C9-C10 -130°; F1 on C2 equatorial; C3 on C2 axial; C7 on C14 equatorial, 0.122
- 5: C6-C7-N8-C9 63°; C7-N8-C9-C10 64°; F1 on C2 equatorial; C3 on C2 axial; C7 on C14 equatorial, 0.160

### F[C@@]12CCCC[C@H](Nc3ccn[nH]3)[C@H]1SCCC2

- 1: C6-C7-N8-C9 -78°; C7-N8-C9-C10 80°; F1 on C2 axial; C3 on C2 equatorial; C7 on C14 equatorial, 0.000
- 2: C6-C7-N8-C9 76°; C7-N8-C9-C10 -3°; F1 on C2 axial; C3 on C2 equatorial; C7 on C14 equatorial, 0.016
- 3: C6-C7-N8-C9 67°; C7-N8-C9-C10 60°, 0.061
- 4: C6-C7-N8-C9 -58°; C7-N8-C9-C10 -73°; F1 on C2 axial; C3 on C2 equatorial; C7 on C14 equatorial, 0.070
- 5: C6-C7-N8-C9 81°; C7-N8-C9-C10 165°; F1 on C2 axial; C3 on C2 equatorial; C7 on C14 equatorial, 0.083

### O=CNc1nc(OC2CCCCCC2)nc2occ(C=O)c12

- 1: O1-C2-N3-C4 -180°; C2-N3-C4-N5 -1°; N5-C6-O7-C8 -3°; C6-O7-C8-C9 161°; C18-C19-C20-O21 -180°; hydrogen bond N3-H···O21 1.96 Å, 0.000
- 2: O1-C2-N3-C4 -180°; C2-N3-C4-N5 0°; N5-C6-O7-C8 -2°; C6-O7-C8-C9 -79°; C18-C19-C20-O21 -180°; hydrogen bond N3-H···O21 1.96 Å, 0.011
- 3: O1-C2-N3-C4 -180°; C2-N3-C4-N5 -1°; N5-C6-O7-C8 -1°; C6-O7-C8-C9 70°; C18-C19-C20-O21 180°; hydrogen bond N3-H···O21 1.96 Å, 0.123
- 4: O1-C2-N3-C4 0°; C2-N3-C4-N5 3°; N5-C6-O7-C8 -1°; C6-O7-C8-C9 155°; C18-C19-C20-O21 180°; hydrogen bond N3-H···O21 1.93 Å, 0.129
- 5: O1-C2-N3-C4 0°; C2-N3-C4-N5 3°; N5-C6-O7-C8 178°; C6-O7-C8-C9 155°; C18-C19-C20-O21 179°; hydrogen bond N3-H···O21 1.92 Å, 0.226

### COc1nscc1C(=O)c1cc(CO[C@@H]2CCCNCC2)on1

- 1: C1-O2-C3-N4 0°; C6-C7-C8-O9 172°; C7-C8-C10-C11 178°; C11-C12-C13-O14 -75°; C12-C13-O14-C15 -60°, 0.000
- 2: C1-O2-C3-N4 0°; C6-C7-C8-O9 180°; C7-C8-C10-C11 178°; C11-C12-C13-O14 3°; C12-C13-O14-C15 -171°, 0.011
- 3: C1-O2-C3-N4 1°; C6-C7-C8-O9 175°; C7-C8-C10-C11 -177°; C11-C12-C13-O14 4°; C12-C13-O14-C15 -175°, 0.028
- 4: C1-O2-C3-N4 -1°; C6-C7-C8-O9 -166°; C7-C8-C10-C11 -175°; C11-C12-C13-O14 21°; C12-C13-O14-C15 78°, 0.028
- 5: C1-O2-C3-N4 0°; C6-C7-C8-O9 -173°; C7-C8-C10-C11 -175°; C11-C12-C13-O14 -24°; C12-C13-O14-C15 -97°, 0.054